## Reaction thermochemistry, calculated (isolated molecules, 298.15 K, ±0.8 kcal/mol)

reaction: reaction enthalpy (kcal/mol), Gibbs energy of reaction (kcal/mol)
- CC(=O)ON1CCN(C(F)(F)F)CC1 + ClCl (chlorine) -> CC(=O)ON1CCN(C(F)(F)F)CC1Cl + Cl (hydrogen chloride): -31.7, -30.8
- CC(=O)ON1CCN(C(F)(F)F)CC1 + ClCl (chlorine) -> CC(=O)ON1CCN(C(F)(F)F)C(Cl)C1 + Cl (hydrogen chloride): -29.8, -29.0
- CC(=O)ON1CCN(C(F)(F)F)CC1 + C (methane) -> CC (ethane) + O=CON1CCN(C(F)(F)F)CC1: 9.0, 8.7